Reaction thermochemistry (calculated, gas phase, 298.15 K, machine-learned potential, ±0.5 kcal/mol)

reaction	type	ΔH (kcal/mol)
CC(=O)C=CCCl + [H][H] ⇌ CC(O)C=CCCl	hydrogenation of the C=O bond	-13.1
CC(=O)C=CCCl + Cl ⇌ CC(=O)CC(Cl)CCl	addition of hydrogen chloride to the C=C bond	-14.8
CC(=O)C=CCCl + Br ⇌ CC(=O)C(Br)CCCl	addition of hydrogen bromide to the C=C bond	-16.0
CC(=O)C=CCCl + [H][H] ⇌ CC(=O)CCCCl	hydrogenation of the C=C bond	-30.2